Heats of reaction (computed, isolated molecules, 298.15 K, ±0.4 to 0.8 kcal/mol)

reaction: type, heat of reaction (kcal/mol)
COc1ccc(C=NN)cc1 + chlorine (ClCl) → COc1ccc(C=NN)cc1Cl + hydrogen chloride (Cl): chlorination of the aromatic ring, -27.6
COc1ccc(C=NN)cc1 + methane (C) → C=NN + COc1ccc(C)cc1: exchange of groups with methane, 9.9
COc1ccc(C=NN)cc1 + hydrogen ([H][H]) → COc1ccc(CNN)cc1: hydrogenation of the C=N bond, -12.3
COc1ccc(C=NN)cc1 + chlorine (ClCl) → COc1ccc(C=NN)c(Cl)c1 + hydrogen chloride (Cl): chlorination of the aromatic ring, -29.0
CP(C)C=NN + hydrogen ([H][H]) → CP(C)CNN: hydrogenation of the C=N bond, -15.0
CP(C)C=NN + chlorine (ClCl) → CP(C=NN)CCl + hydrogen chloride (Cl): chlorination of a saturated carbon, -26.5
CS(=O)C=NN + chlorine (ClCl) → NN=CS(=O)CCl + hydrogen chloride (Cl): chlorination of a saturated carbon, -22.0
CS(=O)C=NN + hydrogen ([H][H]) → CS(=O)CNN: hydrogenation of the C=N bond, -18.9
Cc1ccc(C=NN)cc1 + methane (C) → C=NN + Cc1ccc(C)cc1: exchange of groups with methane, 9.5
Cc1ccc(C=NN)cc1 + chlorine (ClCl) → Cc1ccc(C=NN)cc1Cl + hydrogen chloride (Cl): chlorination of the aromatic ring, -30.3
Cc1ccc(C=NN)cc1 + chlorine (ClCl) → NN=Cc1ccc(CCl)cc1 + hydrogen chloride (Cl): chlorination of a saturated carbon, -27.3
Cc1ccc(C=NN)cc1 + nitric acid (O[N+](=O)[O-]) → Cc1ccc(C=NN)c([N+](=O)[O-])c1 + water (O): nitration of the aromatic ring with nitric acid, -27.6
N#CCC=NN + water (O) → NN=CCC(N)=O: addition of water to the C≡N bond, -19.5
N#CCC=NN + methane (C) → hydrogen cyanide (C#N) + CCC=NN: exchange of groups with methane, 8.2
N#CCC=NN + methane (C) → C=NN + CCC#N: exchange of groups with methane, 4.8
N#CCC=NN + chlorine (ClCl) → N#CC(Cl)C=NN + hydrogen chloride (Cl): chlorination of a saturated carbon, -23.0
NN=CB(O)O + hydrogen ([H][H]) → NNCB(O)O: hydrogenation of the C=N bond, -12.6
NN=CBr + hydrogen ([H][H]) → NNCBr: hydrogenation of the C=N bond, -18.4
NN=CBr + hydrogen chloride (Cl) → NN=CCl + hydrogen bromide (Br): exchange of bromine for chlorine, 1.5
NN=CC(=O)O + hydrogen ([H][H]) → NNCC(=O)O: hydrogenation of the C=N bond, -15.1
NN=CC(=O)O + methanol (CO) → COC(=O)C=NN + water (O): esterification with methanol, -5.0
NN=CC(=O)O + methylamine (CN) → CNC(=O)C=NN + water (O): condensation of the acid with methylamine, -6.9
NN=CC(=O)O + methane (C) → C=NN + acetic acid (CC(=O)O): exchange of groups with methane, 7.0